## Computed electron affinities of radicals (gas phase, 298.15 K, from a machine-learned potential, ±0.5 kcal/mol)

radical: anion, electron affinity (kcal/mol)
OCCC=CC[S]: OCCC=CC[S-], 57.6
[S]C1CCN=N1: [S-]C1CCN=N1, 59.3
Cc1cncn1CC[O]: Cc1cncn1CC[O-], 58.4
CN(C)[CH]C#N: CN(C)[CH-]C#N, 22.3
[NH]C(=O)CSSCF: [NH-]C(=O)CSSCF, 78.9
NC(=O)[CH]SSCF: NC(=O)[CH-]SSCF, 61.0
COC(=O)[CH]B(C)C: COC(=O)[CH-]B(C)C, 59.7
N#Cc1ccnc([O])c1: N#Cc1ccnc([O-])c1, 78.6